Reaction energies (calculated, gas phase, 298.15 K, from a machine-learned potential, ±3 kJ/mol):

reaction: type | heat of reaction (kJ/mol)
- CS(=O)(=O)CC=NCC#N + water, O -> CS(=O)(=O)CC=NCC(N)=O: addition of water to the C≡N bond | -94
- CS(=O)(=O)CC=NCCN + chlorine, ClCl -> NCCN=CCS(=O)(=O)CCl + hydrogen chloride, Cl: chlorination of a saturated carbon | -86
- CS(=O)(=O)CC=NCCO -> CS(=O)(=O)CC=NCC=O + hydrogen, [H][H]: loss of hydrogen from the alcohol | 86
- CS(=O)(=O)CC=NCCc1ccccc1 + chlorine, ClCl -> CS(=O)(=O)CC=NC(Cl)Cc1ccccc1 + hydrogen chloride, Cl: chlorination of a saturated carbon | -126
- CS(=O)(=O)CC=NCCl + chlorine, ClCl -> CS(=O)(=O)CC=NC(Cl)Cl + hydrogen chloride, Cl: chlorination of a saturated carbon | -115
- CS(=O)(=O)CC=NCF + hydrogen, [H][H] -> CS(=O)(=O)CCNCF: hydrogenation of the C=N bond | -102
- CS(=O)(=O)CC=NCS(C)(=O)=O + chlorine, ClCl -> CS(=O)(=O)CN=CC(Cl)S(C)(=O)=O + hydrogen chloride, Cl: chlorination of a saturated carbon | -102
- CS(=O)(=O)CC=NCc1ccccc1 + chlorine, ClCl -> O=S(=O)(CCl)CC=NCc1ccccc1 + hydrogen chloride, Cl: chlorination of a saturated carbon | -88
- CS(=O)(=O)CN=CCBr + hydrogen chloride, Cl -> CS(=O)(=O)CN=CCCl + hydrogen bromide, Br: exchange of bromine for chlorine | 11
- CS(=O)(=O)CN=CCC(F)(F)F + methane, C -> C=NCS(C)(=O)=O + CCC(F)(F)F: exchange of groups with methane | 23
- CS(=O)(=O)CN=CCC(N)=O + methane, C -> CCC=NCS(C)(=O)=O + formamide, NC=O: exchange of groups with methane | 43
- CS(=O)(=O)CN=CCC1CC1 + methane, C -> C=NCS(C)(=O)=O + ethylcyclopropane, CCC1CC1: exchange of groups with methane | 39